## Calculated electron affinities of radicals (gas phase, 298.15 K, ±2 kJ/mol)

| radical | anion | electron affinity (kJ/mol) |
| --- | --- | --- |
| [CH2]C(=O)NN1CCN(C)CC1 | [CH2-]C(=O)NN1CCN(C)CC1 | 162.1 |
| C=CCC1(OC)CC(C(=O)C23C[N]C2(NN)CCCO3)([N+](=O)[O-])C1 | C=CCC1(OC)CC(C(=O)C23C[N-]C2(NN)CCCO3)([N+](=O)[O-])C1 | 168.8 |
| CC(=O)[N]N1CCN(C)CC1 | CC(=O)[N-]N1CCN(C)CC1 | 184.7 |
| [CH2]C(=O)c1c[nH]c2cc(OC(C)=O)ccc12 | [CH2-]C(=O)c1c[nH]c2cc(OC(C)=O)ccc12 | 190.9 |
| COC(=O)CC(=O)[CH]SC | COC(=O)CC(=O)[CH-]SC | 197.1 |
| [CH2]C(=O)c1cc(-c2ccccc2)nc(N(C)C)n1 | [CH2-]C(=O)c1cc(-c2ccccc2)nc(N(C)C)n1 | 216.8 |
| [CH2]C(=O)Oc1ccc2c(C(C)=O)c[nH]c2c1 | [CH2-]C(=O)Oc1ccc2c(C(C)=O)c[nH]c2c1 | 224.1 |
| [CH2]C(=O)c1cccnc1CO | [CH2-]C(=O)c1cccnc1CO | 260.1 |
| COC(=O)[CH]C(=O)CSC | COC(=O)[CH-]C(=O)CSC | 280.0 |
| CC(=O)Oc1ccc2c(c1)[N]C=C2C(C)=O | CC(=O)Oc1ccc2c(C(C)=O)c[n-]c2c1 | 314.5 |